Calculated bond strengths (gas phase, 298.15 K, ±0.4 kcal/mol):

**O=[N+]([O-])CC(F)(F)F**

bond,radicals formed,bond dissociation enthalpy (kcal/mol)
C-C,[CH2][N+](=O)[O-] + F[C](F)F,92.3
C-F,O=[N+]([O-])C[C](F)F + [F],124.7
C-H,O=[N+]([O-])[CH]C(F)(F)F + [H],102.9
C-N,O=[N+][O-] + [CH2]C(F)(F)F,55.0

**O=[N+]([O-])CC1CC1**

bond,radicals formed,bond dissociation enthalpy (kcal/mol)
C-C,[CH2][N+](=O)[O-] + [CH]1CC1,99.8
C-H,O=[N+]([O-])[CH]C1CC1 + [H],93.8
C-H,O=[N+]([O-])C[C]1CC1 + [H],107.6
C-H,O=[N+]([O-])CC1[CH]C1 + [H],109.2
C-N,O=[N+][O-] + [CH2]C1CC1,59.3

**O=[N+]([O-])CC1CCC1**

bond,radicals formed,bond dissociation enthalpy (kcal/mol)
C-C,[CH2][N+](=O)[O-] + [CH]1CCC1,91.8
C-H,O=[N+]([O-])[CH]C1CCC1 + [H],96.3
C-H,O=[N+]([O-])C[C]1CCC1 + [H],97.9
C-H,O=[N+]([O-])CC1[CH]CC1 + [H],100.8
C-H,O=[N+]([O-])CC1C[CH]C1 + [H],100.2
C-N,O=[N+][O-] + [CH2]C1CCC1,61.3

**O=[N+]([O-])CC1CO1**

bond,radicals formed,bond dissociation enthalpy (kcal/mol)
C-C,[CH2][N+](=O)[O-] + [CH]1CO1,94.7
C-H,O=[N+]([O-])[CH]C1CO1 + [H],95.8
C-H,O=[N+]([O-])C[C]1CO1 + [H],104.6
C-H,O=[N+]([O-])CC1[CH]O1 + [H],103.9
C-N,O=[N+][O-] + [CH2]C1CO1,57.1

**O=[N+]([O-])CCl**

bond,radicals formed,bond dissociation enthalpy (kcal/mol)
C-Cl,[CH2][N+](=O)[O-] + [Cl],77.2
C-H,O=[N+]([O-])[CH]Cl + [H],93.6
C-N,O=[N+][O-] + [CH2]Cl,52.2

**O=[N+]([O-])CS**

bond,radicals formed,bond dissociation enthalpy (kcal/mol)
C-S,[CH2][N+](=O)[O-] + [SH],72.1
C-H,O=[N+]([O-])[CH]S + [H],87.5
S-H,O=[N+]([O-])C[S] + [H],88.1
C-N,O=[N+][O-] + [CH2]S,52.0

**O=[N+]([O-])C[SiH3]**

bond,radicals formed,bond dissociation enthalpy (kcal/mol)
C-Si,[CH2][N+](=O)[O-] + [SiH3],85.0
C-H,O=[N+]([O-])[CH][SiH3] + [H],96.5
Si-H,O=[N+]([O-])C[SiH2] + [H],92.6
C-N,O=[N+][O-] + [CH2][SiH3],57.1

**O=[N+]([O-])Cc1ccco1**

bond,radicals formed,bond dissociation enthalpy (kcal/mol)
C-C,[CH2][N+](=O)[O-] + [c]1ccco1,109.6
C-H,O=[N+]([O-])[CH]c1ccco1 + [H],82.3
C-H,O=[N+]([O-])Cc1[c]cco1 + [H],120.5
C-H,O=[N+]([O-])Cc1c[c]co1 + [H],120.4
C-H,O=[N+]([O-])Cc1cc[c]o1 + [H],120.3
C-N,O=[N+][O-] + [CH2]c1ccco1,43.2